## Conformers, computed (isolated molecules, atoms numbered as in the SMILES, hydrogens last, machine-learned potential, ±0.4 kJ/mol)

### CO[C@H]1CO[C@@H](Cc2ccccc2)C1

conformer: shape | ΔE (kJ/mol)
1: C1-O2-C3-C4 169°; O5-C6-C7-C8 -179°; C6-C7-C8-C9 76° | 0.00
2: C1-O2-C3-C4 78°; O5-C6-C7-C8 -176°; C6-C7-C8-C9 78° | 1.79
3: C1-O2-C3-C4 175°; O5-C6-C7-C8 -179°; C6-C7-C8-C9 78° | 1.94
4: C1-O2-C3-C4 177°; O5-C6-C7-C8 71°; C6-C7-C8-C9 -74° | 2.03
5: C1-O2-C3-C4 -56°; O5-C6-C7-C8 63°; C6-C7-C8-C9 -79° | 3.62

### C=C(C[C@](C)(CC#N)N(N)c1cc(C(=O)OCBr)on1)SC

1: C1-C2-C3-C4 106°; C2-C3-C4-C5 80°; C3-C4-C6-C7 -62°; C3-C4-N9-N10 170°; C4-N9-N10-H32 -141° | 0.00
2: C1-C2-C3-C4 -102°; C2-C3-C4-C5 168°; C3-C4-C6-C7 -79°; C3-C4-N9-N10 162°; C4-N9-N10-H32 -126° | 3.95
3: C1-C2-C3-C4 103°; C2-C3-C4-C5 -58°; C3-C4-C6-C7 55°; C3-C4-N9-N10 -106°; C4-N9-N10-H32 108° | 4.85
4: C1-C2-C3-C4 -100°; C2-C3-C4-C5 35°; C3-C4-C6-C7 169°; C3-C4-N9-N10 155°; C4-N9-N10-H32 46° | 13.60
5: C1-C2-C3-C4 -108°; C2-C3-C4-C5 169°; C3-C4-C6-C7 -65°; C3-C4-N9-N10 98°; C4-N9-N10-H32 66° | 19.46

### CP(C)c1ncccc1C(F)F

1: C1-P2-C4-N5 -20°; C8-C9-C10-F11 -105° | 0.00
2: C1-P2-C4-N5 50°; C8-C9-C10-F11 -120° | 13.76

### C=Cc1ccnc(C(F)(F)F)n1

1: C1-C2-C3-C4 180°; N6-C7-C8-F9 -158° | 0.00
2: C1-C2-C3-C4 1°; N6-C7-C8-F9 154° | 3.84

### CC(=O)NC[C@H](N)[C@H]1CO1

1: C1-C2-N4-C5 -171°; C2-N4-C5-C6 85°; N4-C5-C6-N7 -172°; C5-C6-N7-H18 178°; C5-C6-C8-C9 -141° | 0.00
2: C1-C2-N4-C5 180°; C2-N4-C5-C6 -143°; N4-C5-C6-N7 -53°; C5-C6-N7-H18 -77°; C5-C6-C8-C9 -11° | 0.12
3: C1-C2-N4-C5 179°; C2-N4-C5-C6 150°; N4-C5-C6-N7 -174°; C5-C6-N7-H18 64°; C5-C6-C8-C9 -137°; hydrogen bond N4-H···O10 2.12 Å | 2.74
4: C1-C2-N4-C5 177°; C2-N4-C5-C6 173°; N4-C5-C6-N7 -177°; C5-C6-N7-H18 -60°; C5-C6-C8-C9 -145°; hydrogen bond N4-H···O10 2.13 Å | 3.18
5: C1-C2-N4-C5 -169°; C2-N4-C5-C6 86°; N4-C5-C6-N7 -168°; C5-C6-N7-H18 64°; C5-C6-C8-C9 -133° | 3.54

### CC(=O)NC[C@H](N)[C@@H]1CO1

1: C1-C2-N4-C5 177°; C2-N4-C5-C6 -105°; N4-C5-C6-N7 57°; C5-C6-N7-H18 -61°; C5-C6-C8-C9 147° | 0.00
2: C1-C2-N4-C5 172°; C2-N4-C5-C6 -98°; N4-C5-C6-N7 56°; C5-C6-N7-H18 49°; C5-C6-C8-C9 147° | 0.18
3: C1-C2-N4-C5 -175°; C2-N4-C5-C6 111°; N4-C5-C6-N7 57°; C5-C6-N7-H18 71°; C5-C6-C8-C9 -98° | 1.17
4: C1-C2-N4-C5 169°; C2-N4-C5-C6 -90°; N4-C5-C6-N7 -62°; C5-C6-N7-H18 172°; C5-C6-C8-C9 -97° | 2.67
5: C1-C2-N4-C5 -178°; C2-N4-C5-C6 -92°; N4-C5-C6-N7 -175°; C5-C6-N7-H18 -64°; C5-C6-C8-C9 -100° | 4.33